Conformers (computed, isolated molecules, atoms numbered as in the SMILES, hydrogens last, machine-learned potential, ±0.4 kJ/mol):

CC(C)[C@@H](Sc1nnc[nH]1)[C@]1(N(C)O)C[C@@H](Cl)CS[C@@H]1F

conformer	shape	energy above the lowest (kJ/mol)
1	C1-C2-C4-S5 74°; C2-C4-S5-C6 -112°; C4-S5-C6-N7 -9°; C2-C4-C11-N12 -61°; C4-C11-N12-C13 -49°	0.00
2	C1-C2-C4-S5 73°; C2-C4-S5-C6 -124°; C4-S5-C6-N7 -16°; C2-C4-C11-N12 175°; C4-C11-N12-C13 172°; hydrogen bond O14-H···N7 1.82 Å	4.51
3	C1-C2-C4-S5 59°; C2-C4-S5-C6 -113°; C4-S5-C6-N7 -23°; C2-C4-C11-N12 -52°; C4-C11-N12-C13 -50°; C4 on C11 equatorial; N12 on C11 axial; Cl17 on C16 axial; F21 on C20 axial	17.90
4	C1-C2-C4-S5 -170°; C2-C4-S5-C6 -108°; C4-S5-C6-N7 94°; C2-C4-C11-N12 -41°; C4-C11-N12-C13 177°	20.90
5	C1-C2-C4-S5 -49°; C2-C4-S5-C6 -114°; C4-S5-C6-N7 10°; C2-C4-C11-N12 156°; C4-C11-N12-C13 -73°	21.12

CS[C@@H]1CCC[C@@H](C#N)C1

conformer	shape	energy above the lowest (kJ/mol)
1	C1-S2-C3-C4 -167°; S2 on C3 axial; C8 on C7 equatorial	0.00
2	C1-S2-C3-C4 -71°; S2 on C3 axial; C8 on C7 equatorial	1.90
3	C1-S2-C3-C4 33°; S2 on C3 axial; C8 on C7 equatorial	20.68
4	C1-S2-C3-C4 93°; S2 on C3 axial; C8 on C7 equatorial	20.96
5	C1-S2-C3-C4 -166°	21.34

COC/C=C/C=C/C=C\c1ccc(C)cc1

conformer	shape	energy above the lowest (kJ/mol)
1	C1-O2-C3-C4 -69°; O2-C3-C4-C5 123°; C4-C5-C6-C7 -180°; C6-C7-C8-C9 177°; C8-C9-C10-C11 142°	0.00
2	C1-O2-C3-C4 179°; O2-C3-C4-C5 -2°; C4-C5-C6-C7 179°; C6-C7-C8-C9 -176°; C8-C9-C10-C11 39°	0.73
3	C1-O2-C3-C4 81°; O2-C3-C4-C5 11°; C4-C5-C6-C7 -179°; C6-C7-C8-C9 176°; C8-C9-C10-C11 143°	2.97
4	C1-O2-C3-C4 75°; O2-C3-C4-C5 115°; C4-C5-C6-C7 -179°; C6-C7-C8-C9 -176°; C8-C9-C10-C11 40°	6.32

COC/C=C/C=C\C=C/c1ccc(C)cc1

conformer	shape	energy above the lowest (kJ/mol)
1	C1-O2-C3-C4 -70°; O2-C3-C4-C5 119°; C4-C5-C6-C7 178°; C6-C7-C8-C9 175°; C8-C9-C10-C11 -40°	0.00
2	C1-O2-C3-C4 177°; O2-C3-C4-C5 126°; C4-C5-C6-C7 -179°; C6-C7-C8-C9 -173°; C8-C9-C10-C11 38°	1.34
3	C1-O2-C3-C4 178°; O2-C3-C4-C5 125°; C4-C5-C6-C7 179°; C6-C7-C8-C9 172°; C8-C9-C10-C11 -38°	1.43
4	C1-O2-C3-C4 -80°; O2-C3-C4-C5 -10°; C4-C5-C6-C7 -177°; C6-C7-C8-C9 -174°; C8-C9-C10-C11 39°	2.25
5	C1-O2-C3-C4 69°; O2-C3-C4-C5 -123°; C4-C5-C6-C7 -176°; C6-C7-C8-C9 52°; C8-C9-C10-C11 -150°	4.16

COC/C=C/C=C\C=C\c1ccc(C)cc1

conformer	shape	energy above the lowest (kJ/mol)
1	C1-O2-C3-C4 180°; O2-C3-C4-C5 1°; C4-C5-C6-C7 180°; C6-C7-C8-C9 180°; C8-C9-C10-C11 -4°	0.00
2	C1-O2-C3-C4 -69°; O2-C3-C4-C5 122°; C4-C5-C6-C7 -179°; C6-C7-C8-C9 -180°; C8-C9-C10-C11 -1°	0.38
3	C1-O2-C3-C4 177°; O2-C3-C4-C5 125°; C4-C5-C6-C7 -179°; C6-C7-C8-C9 180°; C8-C9-C10-C11 -6°	2.04
4	C1-O2-C3-C4 -80°; O2-C3-C4-C5 -11°; C4-C5-C6-C7 -179°; C6-C7-C8-C9 180°; C8-C9-C10-C11 -177°	2.54
5	C1-O2-C3-C4 72°; O2-C3-C4-C5 115°; C4-C5-C6-C7 -179°; C6-C7-C8-C9 178°; C8-C9-C10-C11 -7°	6.60

c1coc(/N=N/[C@@H]2CCCc3ncc4nncnc4c32)c1

conformer	shape	energy above the lowest (kJ/mol)
1	O3-C4-N5-N6 0°; N5-N6-C7-C8 123°	0.00
2	O3-C4-N5-N6 178°; N5-N6-C7-C8 121°	0.76
3	O3-C4-N5-N6 0°; N5-N6-C7-C8 -108°	2.48
4	O3-C4-N5-N6 -2°; N5-N6-C7-C8 -113°	2.64
5	O3-C4-N5-N6 -2°; N5-N6-C7-C8 -99°	5.49